## Computed electron affinities of radicals (gas phase, 298.15 K, machine-learned potential, ±3 kJ/mol)

radical,anion,electron affinity (kJ/mol)
CC(=O)OCC=Cc1cccc([NH])c1,CC(=O)OCC=Cc1cccc([NH-])c1,180.5
[CH2]C(=O)OCC=Cc1cccc(S)c1,[CH2-]C(=O)OCC=Cc1cccc(S)c1,193.4
[CH2]C(=O)OCC=Cc1cccc(N)c1,[CH2-]C(=O)OCC=Cc1cccc(N)c1,196.8
[CH2]C(=O)OCC=Cc1cccc([N+](=O)[O-])c1,[CH2-]C(=O)OCC=Cc1cccc([N+](=O)[O-])c1,204.5
[CH2]C(=O)OCC=Cc1cccc(S(C)(=O)=O)c1,[CH2-]C(=O)OCC=Cc1cccc(S(C)(=O)=O)c1,207.4
[CH2]C(=O)Oc1cccc(C=CCC(C)(C)C)c1,[CH2-]C(=O)Oc1cccc(C=CCC(C)(C)C)c1,218.5
[CH2]C(=O)Oc1cccc(C=CCC(C)C)c1,[CH2-]C(=O)Oc1cccc(C=CCC(C)C)c1,221.0
[CH2]S(=O)(=O)c1cccc(C=CCOC(C)=O)c1,[CH2-]S(=O)(=O)c1cccc(C=CCOC(C)=O)c1,237.5
CC(=O)OCC=Cc1cccc([S])c1,CC(=O)OCC=Cc1cccc([S-])c1,244.5